**Tautomeric equilibria (calculated, isolated molecules, 298.15 K, ±0.3 kcal/mol)**

| tautomer A | tautomer B | ΔH (A to B) (kcal/mol) | ΔG (A to B) (kcal/mol) |
| --- | --- | --- | --- |
| OC(F)=CC(F)(F)F | O=C(F)CC(F)(F)F | -19.1 | -19.5 |
| OC=CC=C(O)O | O=C(O)CC=CO | -21.2 | -21.1 |
| O=CCC=C(O)O | O=C(O)CC=CO | -16.1 | -15.7 |
| O=CCCC(=O)O | O=C(O)CC=CO | 7.5 | 8.1 |